Electron affinities of radicals (calculated, isolated molecules, 298.15 K, machine-learned potential, ±0.4 kcal/mol):

radical: anion; electron affinity (kcal/mol)
CC(O[O])C(N)=O: CC(O[O-])C(N)=O; 51.7
CC(OO)C([NH])=O: CC(OO)C([NH-])=O; 81.1